## Tautomers, computed (gas phase, 298.15 K, from a machine-learned potential, ±1.7 kJ/mol)

tautomer A: tautomer B, ΔH (A to B) (kJ/mol), ΔG (A to B) (kJ/mol), B at equilibrium (%)
CN(C)C1=CCC(=O)S1: CN(C)c1ccc(O)s1, 38, 37, <1
CS(=O)C1=CCC(=O)S1: CS(=O)c1ccc(O)s1, 23, 23, <1
CSC1=CCC(=S)S1: CSc1ccc(S)s1, -38, -40, >99
C=C1C=CC(C(=N)O)S1: Cc1ccc(C(N)=O)s1, -124, -127, >99
C=C1C=CC(C(N)=O)S1: Cc1ccc(C(N)=O)s1, -71, -74, >99
Cc1ccc(C(=N)O)s1: Cc1ccc(C(N)=O)s1, -47, -49, >99
C=c1ccc(=C(N)O)s1: Cc1ccc(C(N)=O)s1, -143, -144, >99
CC1=CCC(=N)S1: Cc1ccc(N)s1, -27, -27, >99
CC1=CCC(=O)S1: Cc1ccc(O)s1, 28, 27, <1
N=C(O)c1cccs1: NC(=O)c1cccs1, -47, -49, >99
N=C1CC=C(CN)S1: NCc1ccc(N)s1, -29, -30, >99